## Bonds broken and formed, computed (gas phase, 298.15 K, bond dissociation enthalpies in kcal/mol, from a machine-learned potential, ±0.6 kcal/mol)

C[Si](C)(C)c1cc(C(N)=O)ccc1C(=O)O + [H][H] (hydrogen) -> O=CO (formic acid) + C[Si](C)(C)c1cccc(C(N)=O)c1; broken C-C in C[Si](C)(C)c1cc(C(N)=O)ccc1C(=O)O 103.6, H-H in [H][H] (hydrogen) 104.1; formed C-H in O=CO (formic acid) 98.4, C-H in C[Si](C)(C)c1cccc(C(N)=O)c1 110.9; ΔH 207.7 - 209.3 = -1.6 kcal/mol

O=[N+]([O-])Cc1cccc(-c2ccc(Cl)cc2)c1 + S (hydrogen sulfide) -> Sc1ccc(Cl)cc1 + O=[N+]([O-])Cc1ccccc1; broken C-C in O=[N+]([O-])Cc1cccc(-c2ccc(Cl)cc2)c1 119.2, S-H in S (hydrogen sulfide) 90.9; formed C-S in Sc1ccc(Cl)cc1 87.8, C-H in O=[N+]([O-])Cc1ccccc1 113.1; ΔH 210.1 - 200.9 = 9.2 kcal/mol